A relaxed molecule, computed positions (Å). Atoms in the order of the SMILES, hydrogens last

15
C4H7ClO2S
C 1.344 -1.190 1.197
C -0.121 -1.233 0.938
Cl -0.858 -2.730 1.425
C -0.932 -0.316 0.403
S -0.477 1.299 -0.119
C -0.342 1.132 -1.872
O 0.817 1.652 0.385
O -1.609 2.131 0.154
H 1.817 -2.036 0.699
H 1.520 -1.301 2.266
H 1.776 -0.257 0.857
H -1.990 -0.507 0.289
H -1.283 0.759 -2.268
H -0.143 2.133 -2.250
H 0.481 0.463 -2.104

Bonds of each atom but hydrogen, with their lengths:
C1: C2 1.488, H9 1.090, H10 1.089, H11 1.083
C2: C1 1.488, Cl3 1.738, C4 1.336
Cl3: C2 1.738
C4: C2 1.336, S5 1.757, H12 1.081
S5: C4 1.757, C6 1.766, O7 1.433, O8 1.431
C6: S5 1.766, H13 1.087, H14 1.088, H15 1.086
O7: S5 1.433
O8: S5 1.431

Double bonds: C2=C4, S5=O7, S5=O8

SMILES: C/C(Cl)=C\S(C)(=O)=O